# Calculated isomers of C13H22N4O4 (isolated molecules, 298.15 K, from a machine-learned potential, ±0.04 eV)

{"isomer": "CCOCC(C)(C)N1CN(C(=O)O)[C@@H](C#N)C[C@@H]1C(N)=O", "relative_enthalpy_ev": 0.000}
{"isomer": "CO[C@@H]1CCN[C@@H]([C@@H](O)c2cnn([C@H](N)C(=O)O)c2)CC1", "relative_enthalpy_ev": 1.286}
{"isomer": "C=C(COCO)[C@@]1(OCn2ncnn2)COCC(C)(C)C1", "relative_enthalpy_ev": 3.410}
{"isomer": "C=C[C@@]1(OC(=O)[C@@H]2C[C@](N)([N+](=O)[O-])C[C@@H]2NC)CCNC1", "relative_enthalpy_ev": 3.561}